Calculated positions (Å) and forces (eV/Å, ±0.009), one bond to hydrogen stretched or pressed. Atoms in the order of the SMILES, hydrogens last

molecule               bond    relaxed length (Å)  length (Å)  force on H, away from its neighbour (eV/Å)  energy above the relaxed shape (eV)
CC#C/C=C/CC(N)=O       C6–H15  1.09                1.31        -3.89                                       0.52
C#CCC[SiH2]C#N         C3–H9   1.09                0.96        6.31                                        0.36
C#CC/C=C\CC=C          C1–H9   1.05                1.17        -3.16                                       0.18
CS(=O)(=O)C[C@H](F)Cl  C5–H13  1.09                1.30        -4.03                                       0.54

## CC#C/C=C/CC(N)=O

Positions:
C1 -1.97 2.79 2.44
C2 -1.20 2.07 1.44
C3 -0.57 1.47 0.60
C4 0.20 0.78 -0.39
C5 -0.15 -0.39 -0.92
C6 0.67 -1.12 -1.94
C7 1.31 -2.41 -1.43
N8 1.64 -2.41 -0.12
O9 1.54 -3.34 -2.17
H10 -1.91 2.29 3.41
H11 -3.02 2.84 2.16
H12 -1.60 3.81 2.56
H13 1.12 1.26 -0.71
H14 -1.07 -0.87 -0.59
H15 1.64 -0.35 -2.36
H16 0.07 -1.40 -2.80
H17 2.07 -3.24 0.26
H18 1.39 -1.65 0.49

Forces:
C1 0.00 -0.01 0.00
C2 0.00 0.00 0.01
C3 -0.02 0.00 0.02
C4 -0.03 0.00 0.02
C5 0.21 0.15 -0.06
C6 2.46 1.91 -1.03
C7 0.18 0.12 -0.12
N8 -0.01 -0.04 0.00
O9 -0.05 0.04 0.05
H10 0.00 0.00 -0.01
H11 0.00 0.00 0.00
H12 0.00 0.00 0.00
H13 -0.01 -0.02 -0.02
H14 0.00 -0.03 -0.03
H15 -2.88 -2.29 1.25
H16 0.14 0.11 -0.09
H17 -0.01 0.01 -0.01
H18 0.00 0.02 0.01

## C#CCC[SiH2]C#N

Positions:
C1 -1.97 -1.45 -1.19
C2 -0.92 -1.39 -0.62
C3 0.35 -1.28 0.11
C4 0.34 -0.13 1.13
Si5 0.06 1.56 0.38
C6 1.31 1.77 -0.97
N7 2.11 1.85 -1.80
H8 -2.90 -1.51 -1.71
H9 1.06 -1.15 -0.52
H10 0.55 -2.22 0.62
H11 1.29 -0.11 1.65
H12 -0.43 -0.30 1.88
H13 -1.26 1.73 -0.23
H14 0.32 2.62 1.37

Forces:
C1 -0.01 0.01 -0.01
C2 -0.09 -0.03 0.05
C3 -4.44 -0.84 3.95
C4 -0.07 0.00 0.08
Si5 0.00 0.00 0.00
C6 0.00 0.00 -0.01
N7 0.00 0.00 0.00
H8 0.00 0.00 -0.01
H9 4.68 0.87 -4.14
H10 -0.08 -0.02 0.08
H11 0.00 0.00 0.00
H12 0.01 0.02 0.00
H13 0.00 0.00 0.00
H14 0.00 0.00 0.00

## C#CC/C=C\CC=C

Positions:
C1 -3.59 -0.78 -1.49
C2 -2.70 -0.66 -0.68
C3 -1.62 -0.48 0.29
C4 -0.93 0.85 0.13
C5 0.32 1.04 -0.28
C6 1.30 -0.01 -0.70
C7 2.38 -0.29 0.30
C8 2.41 0.17 1.55
H9 -4.44 -0.91 -2.28
H10 -0.91 -1.30 0.19
H11 -2.04 -0.55 1.29
H12 -1.54 1.71 0.38
H13 0.69 2.06 -0.32
H14 0.79 -0.95 -0.93
H15 1.77 0.30 -1.64
H16 3.20 -0.91 -0.05
H17 1.62 0.79 1.94
H18 3.23 -0.08 2.22

Forces:
C1 -2.34 -0.35 -2.14
C2 0.01 0.00 0.01
C3 0.00 -0.01 0.03
C4 0.01 0.01 0.00
C5 -0.01 0.02 0.01
C6 0.01 -0.05 -0.01
C7 -0.01 0.02 0.01
C8 0.00 0.01 0.01
H9 2.31 0.34 2.13
H10 0.00 0.00 0.00
H11 0.01 0.00 -0.02
H12 -0.01 0.00 0.00
H13 0.00 -0.01 0.00
H14 0.01 0.02 0.00
H15 -0.01 0.00 0.00
H16 0.01 -0.02 -0.01
H17 0.00 -0.01 -0.01
H18 0.00 0.00 0.00

## CS(=O)(=O)C[C@H](F)Cl

Positions:
C1 -1.10 0.89 -1.21
S2 0.55 0.88 -0.59
O3 0.91 2.22 -0.28
O4 1.35 0.08 -1.47
C5 0.46 0.01 0.97
C6 0.33 -1.49 0.81
F7 -0.89 -1.80 0.28
Cl8 0.48 -2.28 2.38
H9 -1.44 -0.13 -1.38
H10 -1.05 1.44 -2.15
H11 -1.74 1.41 -0.51
H12 1.40 0.25 1.45
H13 -0.52 0.49 1.68
H14 1.10 -1.90 0.15

Forces:
C1 0.02 0.01 -0.04
S2 -0.18 0.14 0.11
O3 0.02 -0.02 -0.03
O4 0.03 -0.04 0.02
C5 -2.65 1.31 1.89
C6 -0.21 0.07 0.16
F7 0.02 -0.02 -0.02
Cl8 0.01 -0.01 -0.02
H9 -0.01 0.00 0.00
H10 0.00 -0.01 0.01
H11 0.00 0.00 0.00
H12 -0.11 0.07 0.11
H13 3.04 -1.51 -2.18
H14 0.02 0.03 -0.01